## Geometry, computed (gas phase, Å, at the energy minimum)

17
C7H5N3O2
N -1.03 -2.30 -0.16
N 0.35 1.62 0.21
H -2.01 -2.48 -0.19
C 2.63 0.96 -0.19
C -2.84 -0.23 0.34
O 3.48 0.15 -0.42
C -0.94 1.33 0.33
O 2.87 2.26 -0.03
C -0.57 -1.04 -0.06
H -1.62 2.15 0.54
N -3.96 -0.52 0.42
C -1.45 0.04 0.20
H 2.01 2.68 0.15
H -0.41 -3.03 -0.49
C 0.79 -0.72 -0.20
H 1.53 -1.47 -0.40
C 1.17 0.60 -0.05
SMILES: N#Cc1cnc(C(=O)O)cc1N

15
C6H4N4O
C 1.89 0.20 2.14
C -1.24 0.83 -1.33
O 1.95 -1.12 2.12
H -1.84 1.49 -1.95
H 1.16 2.06 1.46
N -0.59 -1.39 -0.76
H 2.53 0.65 2.89
C 0.25 0.48 0.32
N -2.86 -1.55 -3.34
H 1.35 -1.43 1.41
C 1.13 0.99 1.34
N -0.47 1.36 -0.42
C -2.15 -1.14 -2.51
C -1.31 -0.56 -1.51
N 0.20 -0.87 0.16
SMILES: N#Cc1cnc(/C=C\O)nn1

32
C16H9N5OS
N 0.45 -3.32 1.45
H -2.18 3.20 -2.29
N 3.41 0.08 -0.82
C 3.17 -2.43 3.74
N 2.37 -0.35 -1.53
H 2.12 2.92 0.48
H 1.80 -4.59 2.48
C 1.24 0.35 -1.51
C -1.51 1.62 -1.02
H -4.99 0.03 -1.61
C 2.16 2.00 -0.09
S 1.30 -1.03 2.28
C 1.49 -3.57 2.29
C 2.07 -2.46 2.84
N -0.90 -0.18 0.46
C -1.84 0.40 -0.42
H -4.40 2.17 -2.72
N 4.06 -2.40 4.48
C -0.76 -1.45 0.49
C 0.25 -2.03 1.35
H -3.38 -1.07 -0.11
H 4.21 1.50 0.40
C -3.68 1.68 -2.08
O -0.17 3.52 -0.65
C -0.21 2.32 -0.79
H 0.43 -0.06 -2.11
C 1.07 1.53 -0.78
C -3.10 -0.16 -0.63
H -1.32 -2.14 -0.14
C -4.01 0.47 -1.46
C 3.32 1.22 -0.14
C -2.44 2.25 -1.85
SMILES: N#Cc1cnc(/C=N/c2ccccc2C(=O)c2ccnnc2)s1